Conformers, calculated (isolated molecules, atoms numbered as in the SMILES, hydrogens last, ±0.1 kcal/mol)

**N#C[C@@]1(CCCO)C[C@@H](B(O)O)[C@@](F)(NO)C1**

conformer,shape,relative energy (kcal/mol)
1,C2-C3-C4-C5 59°; C3-C4-C5-C6 177°; C4-C5-C6-O7 -67°; C5-C6-O7-H24 76°; C8-C9-B10-O11 -148°; hydrogen bond O12-H···N1 2.29 Å,0.00
2,C2-C3-C4-C5 175°; C3-C4-C5-C6 179°; C4-C5-C6-O7 65°; C5-C6-O7-H24 -76°; C8-C9-B10-O11 2°,0.26
3,C2-C3-C4-C5 -50°; C3-C4-C5-C6 -64°; C4-C5-C6-O7 -54°; C5-C6-O7-H24 -172°; C8-C9-B10-O11 1°,2.02
4,C2-C3-C4-C5 -54°; C3-C4-C5-C6 -180°; C4-C5-C6-O7 60°; C5-C6-O7-H24 64°; C8-C9-B10-O11 41°,3.37

**N#C[C@@]1(CCCO)C[C@H](B(O)O)[C@](F)(NO)C1**

conformer,shape,relative energy (kcal/mol)
1,C2-C3-C4-C5 59°; C3-C4-C5-C6 174°; C4-C5-C6-O7 -62°; C5-C6-O7-H24 -73°; C8-C9-B10-O11 -108°,0.00
2,C2-C3-C4-C5 -61°; C3-C4-C5-C6 180°; C4-C5-C6-O7 62°; C5-C6-O7-H24 -180°; C8-C9-B10-O11 -32°,0.29
3,C2-C3-C4-C5 55°; C3-C4-C5-C6 178°; C4-C5-C6-O7 -61°; C5-C6-O7-H24 -67°; C8-C9-B10-O11 137°,2.11
4,C2-C3-C4-C5 61°; C3-C4-C5-C6 180°; C4-C5-C6-O7 178°; C5-C6-O7-H24 63°; C8-C9-B10-O11 174°,2.62
5,C2-C3-C4-C5 59°; C3-C4-C5-C6 -178°; C4-C5-C6-O7 -178°; C5-C6-O7-H24 -66°; C8-C9-B10-O11 -172°; hydrogen bond O11-H···O16 1.92 Å,3.58

**N#C[C@@]1(CCO)CCCS1**

conformer,shape,relative energy (kcal/mol)
1,C2-C3-C4-C5 53°; C3-C4-C5-O6 66°; C4-C5-O6-H15 -176°,0.00
2,C2-C3-C4-C5 -53°; C3-C4-C5-O6 83°; C4-C5-O6-H15 -69°,0.30
3,C2-C3-C4-C5 -59°; C3-C4-C5-O6 -179°; C4-C5-O6-H15 -178°,0.52
4,C2-C3-C4-C5 58°; C3-C4-C5-O6 68°; C4-C5-O6-H15 71°,0.89
5,C2-C3-C4-C5 -58°; C3-C4-C5-O6 -179°; C4-C5-O6-H15 70°,1.02

**N#C[C@@]1(CN)CCNCC[C@@H]1C(=O)Cc1ccsc1C=O**

conformer,shape,relative energy (kcal/mol)
1,C2-C3-C4-N5 -62°; C3-C4-N5-H24 -166°; C10-C11-C12-O13 -126°; C11-C12-C14-C15 95°; C12-C14-C15-C16 78°,0.00
2,C2-C3-C4-N5 55°; C3-C4-N5-H24 -56°; C10-C11-C12-O13 -146°; C11-C12-C14-C15 156°; C12-C14-C15-C16 112°,0.51
3,C2-C3-C4-N5 -58°; C3-C4-N5-H24 81°; C10-C11-C12-O13 -116°; C11-C12-C14-C15 140°; C12-C14-C15-C16 115°,1.81
4,C2-C3-C4-N5 66°; C3-C4-N5-H24 -73°; C10-C11-C12-O13 -27°; C11-C12-C14-C15 -60°; C12-C14-C15-C16 108°,2.25
5,C2-C3-C4-N5 -163°; C3-C4-N5-H24 78°; C10-C11-C12-O13 -60°; C11-C12-C14-C15 -168°; C12-C14-C15-C16 -108°; hydrogen bond N5-H···N8 2.12 Å,2.45

**N#C[C@@]1(CN)CCNCC[C@H]1C(=O)Cc1ccsc1C=O**

conformer,shape,relative energy (kcal/mol)
1,C2-C3-C4-N5 -174°; C3-C4-N5-H24 -73°; C10-C11-C12-O13 85°; C11-C12-C14-C15 171°; C12-C14-C15-C16 104°,0.00
2,C2-C3-C4-N5 -53°; C3-C4-N5-H24 -154°; C10-C11-C12-O13 -116°; C11-C12-C14-C15 -94°; C12-C14-C15-C16 -54°,0.08
3,C2-C3-C4-N5 -177°; C3-C4-N5-H24 -74°; C10-C11-C12-O13 74°; C11-C12-C14-C15 60°; C12-C14-C15-C16 -100°,1.27
4,C2-C3-C4-N5 58°; C3-C4-N5-H24 -75°; C10-C11-C12-O13 -140°; C11-C12-C14-C15 93°; C12-C14-C15-C16 60°,1.42
5,C2-C3-C4-N5 -63°; C3-C4-N5-H24 -166°; C10-C11-C12-O13 39°; C11-C12-C14-C15 -147°; C12-C14-C15-C16 104°,1.61

**N#C[C@@]1(CO)CCC[C@H](CN)O1**

conformer,shape,relative energy (kcal/mol)
1,C2-C3-C4-O5 -177°; C3-C4-O5-H15 57°; C8-C9-C10-N11 178°; C9-C10-N11-H25 -63°; C2 on C3 axial; C4 on C3 equatorial; C10 on C9 equatorial,0.00
2,C2-C3-C4-O5 -178°; C3-C4-O5-H15 57°; C8-C9-C10-N11 -59°; C9-C10-N11-H25 174°; C2 on C3 axial; C4 on C3 equatorial; C10 on C9 equatorial,0.69
3,C2-C3-C4-O5 -176°; C3-C4-O5-H15 57°; C8-C9-C10-N11 66°; C9-C10-N11-H25 75°; C2 on C3 axial; C4 on C3 equatorial; C10 on C9 equatorial,0.93
4,C2-C3-C4-O5 -59°; C3-C4-O5-H15 -52°; C8-C9-C10-N11 -61°; C9-C10-N11-H25 -53°; C2 on C3 axial; C4 on C3 equatorial; C10 on C9 equatorial,1.39
5,C2-C3-C4-O5 -61°; C3-C4-O5-H15 -51°; C8-C9-C10-N11 62°; C9-C10-N11-H25 162°; C2 on C3 axial; C4 on C3 equatorial; C10 on C9 equatorial,1.82